**Computed proton affinities of C=C(C)C(=N)COC(C)=O (isolated molecules, 298.15 K, machine-learned potential, ±0.02 eV)**

ion formed: atom | proton affinity (eV)
C=C(C)C(=[NH2+])COC(C)=O: N | 9.838